# Calculated bond strengths (gas phase, 298.15 K, some bonds left out, from a machine-learned potential, ±1.9 kJ/mol)

## SCC1CCCC2NC12

bond: radicals formed | bond dissociation enthalpy (kJ/mol)
- C-H: SCC1CCCC2N[C]12 + hydrogen atom ([H]) | 438.8
- C-H: SCC1CCC[C]2NC21 + hydrogen atom ([H]) | 436.2
- C-H: SCC1[CH]CCC2NC12 + hydrogen atom ([H]) | 410.6
- C-H: SCC1C[CH]CC2NC12 + hydrogen atom ([H]) | 409.9
- C-H: SCC1CC[CH]C2NC12 + hydrogen atom ([H]) | 401.9
- N-H: SCC1CCCC2[N]C12 + hydrogen atom ([H]) | 396.8
- C-H: S[CH]C1CCCC2NC12 + hydrogen atom ([H]) | 396.5
- C-H: SC[C]1CCCC2NC12 + hydrogen atom ([H]) | 392.2
- S-H: [S]CC1CCCC2NC12 + hydrogen atom ([H]) | 363.2
- C-C: [CH2]S + [CH]1CCCC2NC12 | 336.3
- C-S: sulfanyl radical ([SH]) + [CH2]C1CCCC2NC12 | 317.7

## C[Si](C)(C)CCCO

- O-H: C[Si](C)(C)CCC[O] + hydrogen atom ([H]) | 437.9
- C-H: [CH2][Si](C)(C)CCCO + hydrogen atom ([H]) | 424.1
- C-H: C[Si](C)(C)[CH]CCO + hydrogen atom ([H]) | 406.7
- C-H: C[Si](C)(C)C[CH]CO + hydrogen atom ([H]) | 405.0
- C-H: C[Si](C)(C)CC[CH]O + hydrogen atom ([H]) | 398.6
- C-O: [CH2]CC[Si](C)(C)C + hydroxyl radical ([OH]) | 395.3
- C-Si: methyl radical ([CH3]) + C[Si](C)CCCO | 389.2
- C-Si: C[Si](C)C + [CH2]CCO | 376.9
- C-C: [CH2][Si](C)(C)C + [CH2]CO | 362.5
- C-C: [CH2]C[Si](C)(C)C + [CH2]O | 350.6

## Sc1ccc(Br)nc1

- C-H: Sc1c[c]c(Br)nc1 + hydrogen atom ([H]) | 478.2
- C-H: Sc1[c]cc(Br)nc1 + hydrogen atom ([H]) | 472.4
- C-H: Sc1[c]nc(Br)cc1 + hydrogen atom ([H]) | 452.4
- C-S: sulfanyl radical ([SH]) + Brc1cc[c]cn1 | 369.5
- S-H: [S]c1ccc(Br)nc1 + hydrogen atom ([H]) | 337.1
- C-Br: Sc1cc[c]nc1 + bromine atom ([Br]) | 326.0

## O=C(Cl)c1nnon1

- C-C: O=[C]Cl + [c]1nnon1 | 420.3
- C-Cl: O=[C]c1nnon1 + chlorine atom ([Cl]) | 345.4

## O=C(O)CC1C=N1

- O-H: [O]C(=O)CC1C=N1 + hydrogen atom ([H]) | 459.2
- C-O: O=[C]CC1C=N1 + hydroxyl radical ([OH]) | 457.8
- C-H: O=C(O)C[C]1C=N1 + hydrogen atom ([H]) | 426.5
- C-H: O=C(O)CC1[C]=N1 + hydrogen atom ([H]) | 416.3
- C-C: [CH2]C(=O)O + [CH]1C=N1 | 375.4
- C-H: O=C(O)[CH]C1C=N1 + hydrogen atom ([H]) | 369.7

## N#CCC=CN

- C-H: N#CC[C]=CN + hydrogen atom ([H]) | 471.6
- C-H: N#CCC=[C]N + hydrogen atom ([H]) | 449.4
- C-N: [CH]=CCC#N + amino radical ([NH2]) | 434.8
- C-C: [C]#N + [CH2]C=CN | 433.9
- C-C: [CH2]C#N + [CH]=CN | 401.1
- N-H: N#CCC=C[NH] + hydrogen atom ([H]) | 369.0
- C-H: N#C[CH]C=CN + hydrogen atom ([H]) | 315.3

## NC(=O)COCCO

- N-H: [NH]C(=O)COCCO + hydrogen atom ([H]) | 479.4
- O-H: NC(=O)COCC[O] + hydrogen atom ([H]) | 442.8
- C-N: amino radical ([NH2]) + O=[C]COCCO | 420.5
- C-O: [CH2]COCC(N)=O + hydroxyl radical ([OH]) | 400.1
- C-H: NC(=O)COC[CH]O + hydrogen atom ([H]) | 398.0
- C-H: NC(=O)CO[CH]CO + hydrogen atom ([H]) | 397.8
- C-H: NC(=O)[CH]OCCO + hydrogen atom ([H]) | 375.2
- C-O: NC(=O)C[O] + [CH2]CO | 363.0
- C-C: [CH2]OCC(N)=O + [CH2]O | 357.0
- C-C: N[C]=O + [CH2]OCCO | 353.8
- C-O: [CH2]C(N)=O + [O]CCO | 347.8

## C=CSc1cnccn1

- C-H: [CH]=CSc1cnccn1 + hydrogen atom ([H]) | 465.7
- C-H: C=CSc1cn[c]cn1 + hydrogen atom ([H]) | 455.9
- C-H: C=CSc1cnc[c]n1 + hydrogen atom ([H]) | 451.9
- C-H: C=CSc1[c]nccn1 + hydrogen atom ([H]) | 448.2
- C-H: C=[C]Sc1cnccn1 + hydrogen atom ([H]) | 443.8
- C-S: vinyl radical ([CH]=C) + [S]c1cnccn1 | 352.1
- C-S: C=C[S] + [c]1cnccn1 | 325.8